## Tautomers, calculated (gas phase, 298.15 K, machine-learned potential, ±1.4 kJ/mol)

tautomer A: tautomer B, ΔH (A to B) (kJ/mol), ΔG (A to B) (kJ/mol)
CSCCN=O: CSCC=NO, -70.5, -69.8
N#CCC(C=O)N=O: N#CCC(C=O)=NO, -84.6, -81.5
N#CCC(=CO)N=O: N#CCC(C=O)=NO, -63.3, -65.3
N#CCCCN=O: N#CCCC=NO, -66.8, -66.3
N=C(O)CCN=O: NC(=O)CC=NO, -117.1, -114.6
NC(=O)CCN=O: NC(=O)CC=NO, -62.6, -60.7
NC(O)=CCN=O: NC(=O)CC=NO, -150.5, -151.6
NC(O)=CC=NO: NC(=O)CC=NO, -48.2, -49.4
NCC(F)N=O: NCC(F)=NO, -70.9, -71.2
NCC(O)N=O: NCC(O)=NO, -92.1, -93.0
NC=C(O)NO: NCC(O)=NO, -77.9, -79.0
N=CC(O)NO: NCC(O)=NO, -61.3, -64.7
NCC(=O)NO: NCC(O)=NO, 14.1, 13.1
NCCCN=O: NCCC=NO, -66.5, -65.4
O=NC(CF)C(=O)O: O=C(O)C(CF)=NO, -63.2, -60.3